Conformers, calculated (isolated molecules, atoms numbered as in the SMILES, hydrogens last, machine-learned potential, ±0.1 kcal/mol):

CN(C)c1cnc2c(P(C)C)cc3sc(N)cc3c2n1

| conformer | shape | energy above the lowest (kcal/mol) |
| --- | --- | --- |
| 1 | C1-N2-C4-C5 170°; C7-C8-P9-C10 173°; S14-C15-N16-H35 -168° | 0.00 |
| 2 | C1-N2-C4-C5 -19°; C7-C8-P9-C10 72°; S14-C15-N16-H35 40° | 0.07 |
| 3 | C1-N2-C4-C5 -170°; C7-C8-P9-C10 52°; S14-C15-N16-H35 41° | 0.72 |
| 4 | C1-N2-C4-C5 -19°; C7-C8-P9-C10 53°; S14-C15-N16-H35 -41° | 0.72 |

CN(C)c1cnc2c(c1)CCCC2

| conformer | shape | energy above the lowest (kcal/mol) |
| --- | --- | --- |
| 1 | C1-N2-C4-C5 159° | 0.00 |
| 2 | C1-N2-C4-C5 -158° | 2.96 |

CN(C)c1cncc(Cl)c1O

| conformer | shape | energy above the lowest (kcal/mol) |
| --- | --- | --- |
| 1 | C1-N2-C4-C5 -44°; C8-C10-O11-H20 174° | 0.00 |
| 2 | C1-N2-C4-C5 -122°; C8-C10-O11-H20 -1° | 0.74 |

CN(C)c1cncc(NC(=O)[C@@H]2CS2)n1

| conformer | shape | energy above the lowest (kcal/mol) |
| --- | --- | --- |
| 1 | C1-N2-C4-C5 -165°; C7-C8-N9-C10 3°; C8-N9-C10-O11 2°; N9-C10-C12-C13 60° | 0.00 |
| 2 | C1-N2-C4-C5 15°; C7-C8-N9-C10 4°; C8-N9-C10-O11 2°; N9-C10-C12-C13 61° | 0.02 |
| 3 | C1-N2-C4-C5 -165°; C7-C8-N9-C10 -3°; C8-N9-C10-O11 2°; N9-C10-C12-C13 -176° | 1.67 |